Computed positions (Å), relaxed molecules. Atoms in the order of the SMILES, hydrogens last

## O[C@H]1CCC=C[C@H]1c1ccncc1

Bonds of each atom but hydrogen, with their lengths:
O1: C2 1.418, H14 0.961
C2: O1 1.418, C3 1.517, C7 1.543, H15 1.095
C3: C2 1.517, C4 1.525, H16 1.092, H17 1.090
C4: C3 1.525, C5 1.498, H18 1.092, H19 1.091
C5: C4 1.498, C6 1.334, H20 1.084
C6: C5 1.334, C7 1.506, H21 1.083
C7: C2 1.543, C6 1.506, C8 1.507, H22 1.097
C8: C7 1.507, C9 1.394, C13 1.394
C9: C8 1.394, C10 1.388, H23 1.083
C10: C9 1.388, N11 1.335, H24 1.083
N11: C10 1.335, C12 1.335
C12: N11 1.335, C13 1.392, H25 1.082
C13: C8 1.394, C12 1.392, H26 1.082

Positions:
O1 0.035 -0.240 -1.879
C2 -0.939 0.336 -1.025
C3 -2.241 -0.387 -1.314
C4 -2.100 -1.882 -1.049
C5 -1.436 -2.150 0.267
C6 -0.755 -1.225 0.946
C7 -0.574 0.191 0.467
C8 0.816 0.718 0.714
C9 1.034 2.064 1.002
C10 2.333 2.526 1.164
N11 3.417 1.754 1.053
C12 3.205 0.466 0.774
C13 1.943 -0.094 0.600
H14 0.884 0.171 -1.697
H15 -1.042 1.403 -1.248
H16 -3.019 0.034 -0.674
H17 -2.527 -0.207 -2.350
H18 -1.513 -2.344 -1.846
H19 -3.082 -2.358 -1.069
H20 -1.513 -3.150 0.677
H21 -0.303 -1.480 1.897
H22 -1.265 0.841 1.017
H23 0.200 2.746 1.109
H24 2.516 3.568 1.397
H25 4.088 -0.153 0.686
H26 1.839 -1.148 0.380

## O/N=C(/Br)Cc1ccco1

Bonds of each atom but hydrogen, with their lengths:
O1: N2 1.405, H11 0.960
N2: O1 1.405, C3 1.271
C3: N2 1.271, Br4 1.885, C5 1.501
Br4: C3 1.885
C5: C3 1.501, C6 1.485, H12 1.091, H13 1.088
C6: C5 1.485, C7 1.355, O10 1.362
C7: C6 1.355, C8 1.433, H14 1.075
C8: C7 1.433, C9 1.353, H15 1.075
C9: C8 1.353, O10 1.362, H16 1.074
O10: C6 1.362, C9 1.362

N2=C3 E: O1 and Br4 on opposite sides

Positions:
O1 0.188 1.283 3.060
N2 1.390 1.014 2.384
C3 1.210 0.943 1.128
Br4 2.769 0.603 0.124
C5 -0.069 1.114 0.362
C6 -0.354 -0.025 -0.547
C7 -0.491 -0.131 -1.891
C8 -0.757 -1.513 -2.159
C9 -0.755 -2.134 -0.957
O10 -0.513 -1.242 0.043
H11 0.478 1.279 3.975
H12 0.006 2.021 -0.240
H13 -0.873 1.246 1.083
H14 -0.406 0.672 -2.600
H15 -0.921 -1.976 -3.115
H16 -0.903 -3.152 -0.650

## CC(C)(C)c1cccc(O)c1

Bonds of each atom but hydrogen, with their lengths:
C1: C2 1.527, H12 1.089, H13 1.090, H14 1.090
C2: C1 1.527, C3 1.533, C4 1.533, C5 1.525
C3: C2 1.533, H15 1.091, H16 1.091, H17 1.088
C4: C2 1.533, H18 1.091, H19 1.090, H20 1.089
C5: C2 1.525, C6 1.396, C11 1.396
C6: C5 1.396, C7 1.391, H21 1.078
C7: C6 1.391, C8 1.388, H22 1.080
C8: C7 1.388, C9 1.391, H23 1.082
C9: C8 1.391, O10 1.367, C11 1.387
O10: C9 1.367, H24 0.958
C11: C5 1.396, C9 1.387, H25 1.082

Positions:
C1 -1.206 -1.896 -0.926
C2 -0.216 -1.284 0.062
C3 1.144 -1.963 -0.134
C4 -0.720 -1.560 1.483
C5 -0.065 0.221 -0.136
C6 -0.769 0.926 -1.114
C7 -0.602 2.300 -1.254
C8 0.263 3.001 -0.425
C9 0.968 2.302 0.550
O10 1.839 2.920 1.403
C11 0.805 0.932 0.693
H12 -0.884 -1.754 -1.957
H13 -1.280 -2.968 -0.742
H14 -2.202 -1.469 -0.811
H15 1.041 -3.043 -0.019
H16 1.537 -1.759 -1.131
H17 1.874 -1.614 0.594
H18 -0.857 -2.632 1.631
H19 -1.676 -1.065 1.655
H20 -0.015 -1.203 2.233
H21 -1.450 0.415 -1.775
H22 -1.154 2.831 -2.016
H23 0.391 4.070 -0.533
H24 1.858 3.856 1.198
H25 1.376 0.434 1.465